Bond dissociation enthalpies, computed (isolated molecules, 298.15 K, machine-learned potential, ±0.5 kcal/mol)

**C#Cc1cc(C(F)(F)F)[nH]n1**

bond: radicals formed | bond dissociation enthalpy (kcal/mol)
C-C: [C]#C + FC(F)(F)c1c[c]n[nH]1 | 143.6
C-C: C#Cc1c[c][nH]n1 + F[C](F)F | 114.1
C-F: C#Cc1cc([C](F)F)[nH]n1 + fluorine atom ([F]) | 119.5
C-H: [C]#Cc1cc(C(F)(F)F)[nH]n1 + hydrogen atom ([H]) | 132.2
C-H: C#Cc1[c]c(C(F)(F)F)[nH]n1 + hydrogen atom ([H]) | 122.4
N-H: C#CC1=N[N]C(C(F)(F)F)=C1 + hydrogen atom ([H]) | 106.0

**C#Cc1cc(CN)[nH]n1**

C-C: [C]#C + NCc1c[c]n[nH]1 | 143.5
C-C: C#Cc1c[c][nH]n1 + [CH2]N | 104.8
C-N: C#Cc1cc([CH2])[nH]n1 + amino radical ([NH2]) | 74.8
C-H: [C]#Cc1cc(CN)[nH]n1 + hydrogen atom ([H]) | 130.2
C-H: C#Cc1[c]c(CN)[nH]n1 + hydrogen atom ([H]) | 121.2
C-H: C#Cc1cc([CH]N)[nH]n1 + hydrogen atom ([H]) | 83.8
N-H: C#Cc1cc(C[NH])[nH]n1 + hydrogen atom ([H]) | 100.4
N-H: C#CC1=N[N]C(CN)=C1 + hydrogen atom ([H]) | 103.0

**C#Cc1cc(CO)n[nH]1**

C-C: [C]#C + OCc1c[c][nH]n1 | 146.0
C-C: C#Cc1c[c]n[nH]1 + [CH2]O | 105.4
C-O: C#Cc1cc([CH2])n[nH]1 + hydroxyl radical ([OH]) | 83.6
C-H: [C]#Cc1cc(CO)n[nH]1 + hydrogen atom ([H]) | 129.1
C-H: C#Cc1[c]c(CO)n[nH]1 + hydrogen atom ([H]) | 121.5
C-H: C#Cc1cc([CH]O)n[nH]1 + hydrogen atom ([H]) | 83.2
O-H: C#Cc1cc(C[O])n[nH]1 + hydrogen atom ([H]) | 105.8
N-H: C#CC1=CC(CO)=N[N]1 + hydrogen atom ([H]) | 103.6